Tautomers, computed (gas phase, 298.15 K, from a machine-learned potential, ±1.9 kJ/mol)

tautomer A           tautomer B           ΔH (A to B) (kJ/mol)  ΔG (A to B) (kJ/mol)
CSC1CN=C(O)C1        CSC1CNC(=O)C1        -44.4                 -47.9
CSC1C=C(O)NC1        CSC1CNC(=O)C1        -100.3                -102.0
CSN1CC(Br)C=C1O      CSN1CC(Br)CC1=O      -81.5                 -82.2
CSN1CC(=C(O)O)C=C1O  CSN1CC(C(=O)O)CC1=O  -189.3                -186.9
CSN1CC(=C(O)O)CC1=O  CSN1CC(C(=O)O)CC1=O  -101.4                -97.5
CSN1CC(C(=O)O)C=C1O  CSN1CC(C(=O)O)CC1=O  -94.8                 -95.7